Enthalpies of homolysis, computed (isolated molecules, 298.15 K, ±0.5 kcal/mol)

C#Cc1cc(OC(C)=O)cc(C=C)n1:

| bond | radicals formed | enthalpy of homolysis (kcal/mol) |
| --- | --- | --- |
| C-O | C#Cc1cc([O])cc(C=C)n1 + C[C]=O | 81.8 |
| C-C | C#Cc1cc(O[C]=O)cc(C=C)n1 + [CH3] | 93.4 |
| C-H | C#Cc1cc(OC([CH2])=O)cc(C=C)n1 + [H] | 98.5 |
| C-O | C#Cc1c[c]cc(C=C)n1 + CC([O])=O | 99.6 |
| C-H | C#Cc1cc(OC(C)=O)cc([C]=C)n1 + [H] | 106.8 |
| C-H | [CH]=Cc1cc(OC(C)=O)cc(C#C)n1 + [H] | 111.5 |
| C-C | C#Cc1cc(OC(C)=O)c[c]n1 + [CH]=C | 113.0 |
| C-H | C#Cc1cc(OC(C)=O)[c]c(C=C)n1 + [H] | 113.1 |
| C-H | C#Cc1[c]c(OC(C)=O)cc(C=C)n1 + [H] | 114.8 |
| C-H | [C]#Cc1cc(OC(C)=O)cc(C=C)n1 + [H] | 132.6 |
| C-C | [C]#C + C=Cc1cc(OC(C)=O)c[c]n1 | 132.6 |

CN(C)CN=C=S:

| bond | radicals formed | enthalpy of homolysis (kcal/mol) |
| --- | --- | --- |
| C-N | [CH2]N(C)C + [N]=C=S | 68.9 |
| C-N | C[N]C + [CH2]N=C=S | 73.6 |
| C-N | [CH3] + C[N]CN=C=S | 82.2 |
| C-H | CN(C)[CH]N=C=S + [H] | 85.9 |
| C-H | [CH2]N(C)CN=C=S + [H] | 94.4 |

C#CC(C)=C=O:

| bond | radicals formed | enthalpy of homolysis (kcal/mol) |
| --- | --- | --- |
| C-C | C#C[C]=C=O + [CH3] | 82.4 |
| C-H | C#CC([CH2])=C=O + [H] | 92.3 |
| C-H | [C]#CC(C)=C=O + [H] | 121.7 |
| C-C | [C]#C + C[C]=C=O | 125.7 |

CP(C)CCC1CCC([Si](C)(C)C)CNC1:

| bond | radicals formed | enthalpy of homolysis (kcal/mol) |
| --- | --- | --- |
| C-P | C[P]C + [CH2]CC1CCC([Si](C)(C)C)CNC1 | 72.0 |
| C-P | [CH3] + C[P]CCC1CCC([Si](C)(C)C)CNC1 | 74.3 |
| C-C | [CH2]P(C)C + [CH2]C1CCC([Si](C)(C)C)CNC1 | 83.9 |
| C-C | [CH2]CP(C)C + C[Si](C)(C)C1CC[CH]CNC1 | 84.0 |
| C-Si | CP(C)CCC1CC[CH]CNC1 + C[Si](C)C | 85.4 |
| C-H | CP(C)CCC1[CH]NCC([Si](C)(C)C)CC1 + [H] | 90.1 |
| C-H | CP(C)CCC1CCC([Si](C)(C)C)[CH]NC1 + [H] | 91.2 |
| C-H | CP(C)CCC1CC[C]([Si](C)(C)C)CNC1 + [H] | 92.4 |
| C-Si | C[Si](C)C1CCC(CCP(C)C)CNC1 + [CH3] | 92.7 |
| N-H | CP(C)CCC1CCC([Si](C)(C)C)C[N]C1 + [H] | 93.8 |
| C-H | CP(C)[CH]CC1CCC([Si](C)(C)C)CNC1 + [H] | 93.9 |
| C-H | CP(C)CC[C]1CCC([Si](C)(C)C)CNC1 + [H] | 94.3 |
| C-H | CP(C)CCC1[CH]CC([Si](C)(C)C)CNC1 + [H] | 96.4 |
| C-H | CP(C)CCC1C[CH]C([Si](C)(C)C)CNC1 + [H] | 96.8 |
| C-H | [CH2]P(C)CCC1CCC([Si](C)(C)C)CNC1 + [H] | 97.1 |
| C-H | CP(C)C[CH]C1CCC([Si](C)(C)C)CNC1 + [H] | 97.5 |
| C-H | [CH2][Si](C)(C)C1CCC(CCP(C)C)CNC1 + [H] | 101.1 |

C=Cc1ccoc1:

| bond | radicals formed | enthalpy of homolysis (kcal/mol) |
| --- | --- | --- |
| C-H | C=[C]c1ccoc1 + [H] | 105.4 |
| C-H | [CH]=Cc1ccoc1 + [H] | 111.6 |
| C-H | C=Cc1c[c]oc1 + [H] | 119.8 |
| C-H | C=Cc1[c]coc1 + [H] | 119.9 |
| C-H | C=Cc1[c]occ1 + [H] | 119.9 |
| C-C | [CH]=C + [c]1ccoc1 | 123.6 |

C=CCCOC(=O)CC(N)=O:

| bond | radicals formed | enthalpy of homolysis (kcal/mol) |
| --- | --- | --- |
| C-C | [CH2]C=C + [CH2]OC(=O)CC(N)=O | 75.8 |
| C-C | [CH2]C(=O)OCCC=C + N[C]=O | 84.6 |
| C-H | C=C[CH]COC(=O)CC(N)=O + [H] | 86.8 |
| C-C | C=CCCO[C]=O + [CH2]C(N)=O | 91.2 |
| C-O | [CH2]CC=C + NC(=O)CC([O])=O | 92.5 |
| C-H | C=CCCOC(=O)[CH]C(N)=O + [H] | 93.2 |
| C-H | C=CC[CH]OC(=O)CC(N)=O + [H] | 99.1 |
| C-C | [CH]=C + [CH2]COC(=O)CC(N)=O | 101.6 |
| C-O | C=CCC[O] + NC(=O)C[C]=O | 101.7 |
| C-N | C=CCCOC(=O)C[C]=O + [NH2] | 102.2 |
| C-H | C=[C]CCOC(=O)CC(N)=O + [H] | 108.6 |
| C-H | [CH]=CCCOC(=O)CC(N)=O + [H] | 111.5 |
| N-H | C=CCCOC(=O)CC([NH])=O + [H] | 115.0 |

CC(=O)Nc1csc(CO)n1:

| bond | radicals formed | enthalpy of homolysis (kcal/mol) |
| --- | --- | --- |
| C-H | CC(=O)Nc1csc([CH]O)n1 + [H] | 78.6 |
| C-O | [CH2]c1nc(NC(C)=O)cs1 + [OH] | 79.4 |
| C-N | C[C]=O + [NH]c1csc(CO)n1 | 82.8 |
| C-C | [CH3] + O=[C]Nc1csc(CO)n1 | 89.7 |
| N-H | CC(=O)[N]c1csc(CO)n1 + [H] | 97.5 |
| C-H | [CH2]C(=O)Nc1csc(CO)n1 + [H] | 97.8 |
| C-C | CC(=O)Nc1cs[c]n1 + [CH2]O | 101.0 |
| O-H | CC(=O)Nc1csc(C[O])n1 + [H] | 105.8 |
| C-N | CC([NH])=O + OCc1n[c]cs1 | 115.5 |
| C-H | CC(=O)Nc1[c]sc(CO)n1 + [H] | 119.8 |

C=Cc1ncc(OC)cn1:

| bond | radicals formed | enthalpy of homolysis (kcal/mol) |
| --- | --- | --- |
| C-O | C=Cc1ncc([O])cn1 + [CH3] | 63.7 |
| C-H | [CH2]Oc1cnc(C=C)nc1 + [H] | 98.3 |
| C-O | C=Cc1nc[c]cn1 + C[O] | 102.1 |
| C-H | C=Cc1n[c]c(OC)cn1 + [H] | 104.5 |
| C-H | C=[C]c1ncc(OC)cn1 + [H] | 112.1 |
| C-H | [CH]=Cc1ncc(OC)cn1 + [H] | 112.4 |
| C-C | [CH]=C + COc1cn[c]nc1 | 115.8 |